# Computed bond strengths (isolated molecules, 298.15 K, from a machine-learned potential, ±0.6 kcal/mol)

## CC(=Cc1ccccc1)c1ccc(C)cc1

bond	radicals formed	bond dissociation enthalpy (kcal/mol)
C-C	[CH3] (methyl radical) + Cc1ccc([C]=Cc2ccccc2)cc1	91.6
C-C	[CH]=C(C)c1ccc(C)cc1 + [c]1ccccc1 (phenyl radical)	115.4
C-C	C[C]=Cc1ccccc1 + Cc1cc[c]cc1	111.6
C-C	CC(=Cc1ccccc1)c1cc[c]cc1 + [CH3] (methyl radical)	103.4
C-H	[CH2]C(=Cc1ccccc1)c1ccc(C)cc1 + [H] (hydrogen atom)	84.4
C-H	CC(=[C]c1ccccc1)c1ccc(C)cc1 + [H] (hydrogen atom)	101.9
C-H	CC(=Cc1[c]cccc1)c1ccc(C)cc1 + [H] (hydrogen atom)	111.2
C-H	CC(=Cc1c[c]ccc1)c1ccc(C)cc1 + [H] (hydrogen atom)	112.4
C-H	CC(=Cc1cc[c]cc1)c1ccc(C)cc1 + [H] (hydrogen atom)	112.8
C-H	CC(=Cc1ccccc1)c1[c]cc(C)cc1 + [H] (hydrogen atom)	112.2
C-H	CC(=Cc1ccccc1)c1c[c]c(C)cc1 + [H] (hydrogen atom)	112.3
C-H	[CH2]c1ccc(C(C)=Cc2ccccc2)cc1 + [H] (hydrogen atom)	89.0

## CC(=Cc1ccccc1)c1ccc([N+](=O)[O-])cc1

bond	radicals formed	bond dissociation enthalpy (kcal/mol)
C-C	[CH3] (methyl radical) + O=[N+]([O-])c1ccc([C]=Cc2ccccc2)cc1	90.8
C-C	[CH]=C(C)c1ccc([N+](=O)[O-])cc1 + [c]1ccccc1 (phenyl radical)	115.4
C-C	C[C]=Cc1ccccc1 + O=[N+]([O-])c1cc[c]cc1	112.3
C-H	[CH2]C(=Cc1ccccc1)c1ccc([N+](=O)[O-])cc1 + [H] (hydrogen atom)	84.7
C-H	CC(=[C]c1ccccc1)c1ccc([N+](=O)[O-])cc1 + [H] (hydrogen atom)	101.8
C-H	CC(=Cc1[c]cccc1)c1ccc([N+](=O)[O-])cc1 + [H] (hydrogen atom)	111.1
C-H	CC(=Cc1c[c]ccc1)c1ccc([N+](=O)[O-])cc1 + [H] (hydrogen atom)	112.7
C-H	CC(=Cc1cc[c]cc1)c1ccc([N+](=O)[O-])cc1 + [H] (hydrogen atom)	113.0
C-H	CC(=Cc1ccccc1)c1[c]cc([N+](=O)[O-])cc1 + [H] (hydrogen atom)	112.4
C-H	CC(=Cc1ccccc1)c1c[c]c([N+](=O)[O-])cc1 + [H] (hydrogen atom)	115.3
C-N	CC(=Cc1ccccc1)c1cc[c]cc1 + O=[N+][O-]	74.2

## CC(=Cc1cccs1)S(C)(=O)=O

bond	radicals formed	bond dissociation enthalpy (kcal/mol)
C-C	[CH3] (methyl radical) + CS(=O)(=O)[C]=Cc1cccs1	103.5
C-C	[CH]=C(C)S(C)(=O)=O + [c]1cccs1	122.8
C-S	C[C]=Cc1cccs1 + C[S](=O)=O	79.8
C-S	CC(=Cc1cccs1)[S](=O)=O + [CH3] (methyl radical)	71.4
C-H	[CH2]C(=Cc1cccs1)S(C)(=O)=O + [H] (hydrogen atom)	84.4
C-H	CC(=[C]c1cccs1)S(C)(=O)=O + [H] (hydrogen atom)	102.8
C-H	CC(=Cc1[c]ccs1)S(C)(=O)=O + [H] (hydrogen atom)	115.3
C-H	CC(=Cc1c[c]cs1)S(C)(=O)=O + [H] (hydrogen atom)	116.0
C-H	CC(=Cc1cc[c]s1)S(C)(=O)=O + [H] (hydrogen atom)	117.7
C-H	[CH2]S(=O)(=O)C(C)=Cc1cccs1 + [H] (hydrogen atom)	103.7